Relaxed molecules: calculated positions (Å); atoms in the order of the SMILES, hydrogens last

atom x y z
N1 -0.720 5.507 -0.010
C2 -0.519 4.367 -0.017
C3 -0.270 2.954 -0.023
C4 -1.155 2.097 -0.676
C5 -0.921 0.729 -0.669
C6 0.206 0.209 -0.032
C7 0.500 -1.251 -0.043
N8 1.677 -1.716 -0.206
C9 -0.656 -2.183 0.201
C10 -0.476 -3.695 0.046
O11 -1.444 -4.405 0.080
O12 0.754 -4.171 -0.095
C13 1.087 1.077 0.618
C14 0.852 2.443 0.631
H15 -2.018 2.502 -1.183
H16 -1.612 0.076 -1.181
H17 2.367 -0.986 -0.366
H18 -1.010 -2.018 1.221
H19 -1.497 -1.914 -0.436
H20 1.382 -3.413 -0.145
H21 1.946 0.678 1.140
H22 1.525 3.113 1.146

SMILES: N#Cc1ccc(C(=N)CC(=O)O)cc1


atom x y z
C1 4.035 1.809 2.295
C2 4.045 0.477 1.614
O3 4.974 -0.279 1.553
O4 2.828 0.227 1.056
C5 2.682 -0.968 0.379
C6 1.507 -1.278 -0.175
C7 0.316 -0.452 -0.131
C8 -0.842 -0.807 -0.707
C9 -2.083 0.002 -0.690
C10 -2.797 0.305 -2.035
C11 -4.148 0.144 -1.307
C12 -3.405 -0.666 -0.225
H13 3.256 1.826 3.054
H14 3.806 2.587 1.569
H15 5.004 1.991 2.744
H16 3.564 -1.586 0.345
H17 1.453 -2.225 -0.695
H18 0.383 0.492 0.396
H19 -0.896 -1.758 -1.233
H20 -1.924 0.931 -0.139
H21 -2.573 1.251 -2.523
H22 -2.633 -0.511 -2.740
H23 -4.498 1.097 -0.913
H24 -4.962 -0.340 -1.841
H25 -3.394 -1.729 -0.469
H26 -3.695 -0.542 0.816

SMILES: CC(=O)O/C=C\C=C\C1CCC1


atom x y z
C1 1.009 -2.697 0.244
C2 0.726 -1.323 0.767
O3 1.377 -0.713 1.565
O4 -0.406 -0.823 0.179
C5 -0.745 0.485 0.554
C6 -1.806 0.624 1.327
O7 -2.737 0.764 2.008
C8 0.005 1.627 -0.038
C9 -0.140 1.708 -1.549
Cl10 -1.814 2.110 -2.016
H11 1.195 -2.645 -0.827
H12 0.141 -3.334 0.397
H13 1.874 -3.103 0.754
H14 -0.339 2.558 0.412
H15 1.065 1.519 0.203
H16 0.099 0.759 -2.021
H17 0.497 2.485 -1.958

SMILES: CC(=O)OC(=C=O)CCCl